Computed isomers (gas phase, 298.15 K)

C6H12N2O3 (±0.9 kJ/mol)

isomer: relative enthalpy (kJ/mol)
CN(C)/C=N/OC(=O)CCO: 0
CN(C)/C=N\OC(=O)CCO: 13

C17H24O (±1.2 kJ/mol)

C=C[C@H](C[C@H](C=C)C(C)C)c1ccc(OC)cc1: 0
C=C[C@@H](C[C@H](C=C)C(C)C)c1ccc(OC)cc1: 4

C11H12Cl2O2 (±3 kJ/mol)

O=C(O)C[C@@H](Cl)CCc1ccc(Cl)cc1: 0
CC(=O)O[C@@H](CCCl)c1ccc(Cl)cc1: 33

C3H7F3N2O (±1.7 kJ/mol)

NC[C@@](N)(O)C(F)(F)F: 0
NC[C@@H](N)OC(F)(F)F: 4

C6H6N2O4S (±2 kJ/mol)

CS(=O)(=O)c1nccc(C(=O)O)n1: 0
CS(=O)(=O)c1ccc(C(=O)O)nn1: 80

C13H15NO (±1 kJ/mol)

C=CO[C@@H](/C=C/c1ccncc1)C(=C)C: 0
C=CO[C@@H](/C=C\c1ccncc1)C(=C)C: 10

C5H15NOSi2 (±0.8 kJ/mol)

C[Si](C)(C)C/C([SiH3])=N\O: 0
C[Si](C)(C)C/C([SiH3])=N/O: 3

C16H12N4O2 (±1.3 kJ/mol)

O=C(c1nnno1)N(/C=C/c1ccccc1)c1ccccc1: 0
O=C(c1nnno1)N(/C=C\c1ccccc1)c1ccccc1: 11